## Vibrations, computed (gas phase, harmonic)

### CS/C(O)=C\C(=O)CCc1ccccc1, C12H14O2S

Harmonic vibrations (cm^-1): 14, 21, 52, 75, 101, 121, 144, 167, 184, 224, 259, 280, 354, 364, 388, 412, 449, 471, 498, 553, 568, 602, 628, 679, 691, 712, 745, 763, 780, 824, 860, 894, 929, 965, 980, 987, 989, 999, 1004, 1019, 1032, 1050, 1088, 1113, 1170, 1185, 1199, 1219, 1228, 1235, 1252, 1331, 1346, 1356, 1368, 1382, 1417, 1458, 1465, 1483, 1486, 1492, 1533, 1631, 1632, 1654, 1724, 3030, 3054, 3060, 3082, 3114, 3153, 3163, 3177, 3181, 3184, 3187, 3195, 3205, 3779
Zero-point energy: 615.1 kJ/mol
Entropy at 298.15 K (vibrations below 60 cm^-1 counted as 60): 515.9 J/(mol K)
Rotational constants (GHz): 0.858, 0.334, 0.293

### CS/C(O)=C\C(=O)Cc1ccncc1, C10H11NO2S

Harmonic vibrations (cm^-1): 14, 25, 30, 82, 111, 119, 161, 192, 213, 258, 302, 354, 384, 385, 446, 471, 492, 528, 576, 624, 677, 689, 722, 744, 768, 819, 821, 877, 887, 940, 962, 982, 987, 1001, 1004, 1008, 1084, 1092, 1114, 1186, 1226, 1235, 1243, 1261, 1275, 1303, 1349, 1370, 1412, 1446, 1459, 1482, 1493, 1530, 1610, 1631, 1645, 1726, 3061, 3064, 3129, 3155, 3171, 3172, 3180, 3182, 3190, 3192, 3781
Zero-point energy: 509.0 kJ/mol
Entropy at 298.15 K (vibrations below 60 cm^-1 counted as 60): 493.5 J/(mol K)
Rotational constants (GHz): 1.056, 0.341, 0.332